**Bond lengths and angles of O=C(O)[C@@H]1CC[C@@H](O)C1, computed (isolated molecules, atoms numbered as in the SMILES, hydrogens last)**

bond: length (Å)
- O1=C2: 1.205
- C2-O3: 1.351
- C2-C4: 1.504
- C4-C5: 1.554
- C5-C6: 1.527
- C6-C7: 1.523
- C7-O8: 1.427
- C7-C9: 1.523
- C9-C4: 1.541

angle: value (degrees)
- O1-C2-O3: 122.0
- O1-C2-C4: 126.3
- O3-C2-C4: 111.6
- C2-C4-C5: 108.5
- C2-C4-C9: 112.1
- C5-C4-C9: 105.5
- C4-C5-C6: 103.8
- C5-C6-C7: 102.9
- C6-C7-O8: 111.2
- C6-C7-C9: 103.5
- O8-C7-C9: 106.9
- C7-C9-C4: 106.1